Computed geometry (isolated molecules, Å, at the energy minimum)

24
C7H15NO
H -0.2398 -2.2534 -1.3500
H -0.6422 2.1088 1.3673
H -0.5951 -0.9142 -3.6783
C -0.3067 -0.1800 2.7750
H 1.8219 1.0583 0.2419
H 0.5604 0.4340 -3.8734
C -0.1196 1.3468 0.7864
C -0.1693 -0.0249 -3.2139
C 0.0470 -1.1829 0.5070
H -0.7772 0.6224 3.3439
H -1.6621 -0.0678 1.1227
H -0.2616 -2.1142 0.9848
H 0.7634 -0.1420 2.9692
C -0.3552 -1.2356 -0.9618
O 1.5911 -0.0090 -1.6179
H -1.4125 -0.9905 -1.0917
C 0.4676 -0.3735 -1.8947
H -0.6960 -1.1298 3.1421
N 1.3139 1.5396 0.9738
H -0.4388 1.4803 -0.2575
H 1.1347 -1.1378 0.5835
H -0.9918 0.6697 -3.0377
H 1.5464 2.5193 0.8944
C -0.5785 -0.0234 1.2848
SMILES: CC(=O)CC[C@@H](C)CN

39
C11H20N2O4S2
H 0.5043 -3.7815 0.8338
C -1.9913 -2.8158 0.8598
O 2.1440 -0.4754 2.3743
H -0.2521 -0.6731 2.9036
C -0.9627 -0.9040 2.1119
C -0.7535 0.0174 0.9142
C -1.4746 2.1425 -1.2765
C -0.8528 -2.3842 1.7558
S 1.9128 0.5061 1.3467
H -2.9806 -2.4044 1.1386
H 2.0224 -0.3838 -2.0526
O 1.5632 1.8463 1.7370
H -2.8675 1.4241 -2.5685
N -1.8751 1.5280 -2.4493
H 3.2398 1.3407 -0.4269
H -1.8757 3.3839 0.3717
N 0.6381 0.7429 -0.9919
H -0.9925 -2.9565 2.6820
C 3.3685 0.5895 0.3446
H -1.9603 -0.7044 2.5090
H -0.8902 1.0490 1.2335
H -1.5097 -0.1785 0.1498
C 0.0065 2.0660 -0.9846
C -2.2757 2.8821 -0.4956
H -1.3404 0.7224 -2.7429
C 1.1490 0.2444 -2.2312
C 0.5926 -0.0873 0.1886
H 1.2791 -2.6192 1.9408
O 0.2153 -0.4726 -3.0357
O -1.8824 -3.5674 -0.0766
H 3.5772 -0.3935 -0.0673
H -3.3231 3.0205 -0.7262
H 0.2045 2.5518 -0.0327
H 1.4482 1.0945 -2.8394
H 0.5245 2.6447 -1.7530
C 0.5046 -2.7526 1.1917
H 0.0476 -1.3121 -2.5922
H 4.1517 0.8822 1.0406
S 0.9664 -1.8128 -0.2849
SMILES: C=C(N)CN(CO)[C@@]1(S(C)(=O)=O)CC[C@@H](C=O)CS1